# Reaction thermochemistry (calculated, isolated molecules, 298.15 K, from a machine-learned potential, ±3 kJ/mol)

reaction                                                               heat of reaction (kJ/mol)
C=CC(CN)NC=CP(C)C + hydrogen bromide (Br) -> CC(Br)C(CN)NC=CP(C)C      -79.4
C=CC(CN)NC=CP(C)C + bromine (BrBr) -> C=CC(CN)NC(Br)C(Br)P(C)C         -103.7
C=CC(CN)NC=CP(C)C + hydrogen bromide (Br) -> C=CC(CN)NC(Br)CP(C)C      -61.2
C=CC(CN)NC=CP(C)C + hydrogen chloride (Cl) -> CP(C)C=CNC(CN)CCCl       -50.2
C=CC(CN)NC=CP(C)C + water (O) -> CP(C)C=CNC(CN)CCO                     -40.4
C=CC(CN)NC=CP(C)C + hydrogen ([H][H]) -> C=CC(CN)NCCP(C)C              -84.3
C=CC(CN)NC=CP(C)C + 1,3-butadiene (C=CC=C) -> C=CC(CN)NC1CC=CCC1P(C)C  -129.7
C=CC(CN)NC=CP(C)C + methane (C) -> C=CCNC=CP(C)C + ethylamine (CCN)    27.4